**Tautomers (calculated, gas phase, 298.15 K, machine-learned potential, ±2 kJ/mol)**

| tautomer A | tautomer B | ΔH (A to B) (kJ/mol) | ΔG (A to B) (kJ/mol) |
| --- | --- | --- | --- |
| C=C(C)COC(=S)Cc1ccco1 | C=C(C)COC(S)=Cc1ccco1 | 44 | 43 |
| C=CCC(=S)OCc1ccco1 | C=CC=C(S)OCc1ccco1 | 41 | 40 |
| C=CCCC(=S)OCCCl | C=CCC=C(S)OCCCl | 59 | 56 |
| C=CCCOC(=S)CC1CC1 | C=CCCOC(S)=CC1CC1 | 61 | 58 |
| C=CCCOC(=S)CCCO | C=CCCOC(S)=CCCO | 64 | 58 |
| C=CCCOC(=S)CNC(C)=O | C=CCCOC(=S)CNC(=C)O | 113 | 116 |
| C=CCCOC(=S)CNC(C)=O | C=CCCOC(S)=CNC(=C)O | 148 | 147 |
| C=CCCOC(=S)CNC(C)=O | C=CCCOC(S)=CNC(C)=O | 52 | 47 |
| C=CCCOC(=S)CNC(C)=O | C=CCCOC(S)=CN=C(C)O | 96 | 96 |
| C=CCCOC(C)=S | C=CCCOC(=C)S | 62 | 63 |
| C=CCOC(=S)CC#N | C=CCOC(S)=CC#N | 34 | 33 |
| C=CCOC(=S)CCl | C=CCOC(S)=CCl | 55 | 55 |
| C=CCOC(=S)C[SiH3] | C=CCOC(S)=C[SiH3] | 56 | 56 |
| C=CCOC(C)=S | C=CCOC(=C)S | 63 | 64 |